Boat cut from germanium, Ge10H16, heated, 1.5 ps at each temperature, computed:

temperature (K),bonds left from before heating,pieces,outcome
300,100%,1,holds its shape
700,100%,1,holds its shape
1100,100%,1,holds its shape
1600,100%,1,holds its shape
2200,100%,1,holds its shape

Relaxed (Å):
Ge (-1.36, -1.42, 1.43); Ge (0.03, -2.81, 2.81); Ge (0.02, -0.02, 0.03); Ge (1.42, -4.19, 1.42); Ge (1.41, -1.41, -1.36); Ge (1.42, -1.42, 4.20); Ge (1.42, 1.36, 1.42); Ge (2.81, -2.80, 0.02); Ge (2.80, -0.02, 2.81); Ge (4.19, -1.41, 1.42); H (-2.26, -2.29, 0.55); H (-2.25, -0.54, 2.30); H (-0.85, -3.70, 3.70); H (-0.86, 0.86, -0.85); H (0.54, -5.09, 0.55); H (2.30, -5.08, 2.29); H (0.53, -2.29, -2.25); H (2.28, -0.54, -2.26); H (0.54, -0.55, 5.10); H (2.30, -2.29, 5.09); H (0.54, 2.27, 2.29); H (2.30, 2.25, 0.54); H (3.69, -3.68, -0.86); H (3.69, 0.86, 3.70); H (5.08, -2.29, 2.30); H (5.09, -0.54, 0.56)

Starfish cut from different solids and heated, 1.5 ps at each temperature:

| cut from | atoms | 300 K | 700 K | 1100 K | 1600 K | 2200 K |
| --- | --- | --- | --- | --- | --- | --- |
| gold | Au32 | loses its shape without heat | loses its shape without heat | loses its shape without heat | loses its shape without heat | loses its shape without heat |
| silicon | H26Si21 | holds its shape | holds its shape | holds its shape | holds its shape | holds its shape |
| silicon | H16Si10 | holds its shape | holds its shape | holds its shape | holds its shape | holds its shape |
| copper | Cu48 | loses its shape without heat | loses its shape without heat | loses its shape without heat | loses its shape without heat | loses its shape without heat |
| table salt | Na18Cl18 | loses its shape without heat | loses its shape without heat | loses its shape without heat | loses its shape without heat | loses its shape without heat |
| silicon carbide | C20H44Si19 | holds its shape | holds its shape | holds its shape | holds its shape | holds its shape |
| copper | Cu54 | loses its shape without heat | loses its shape without heat | loses its shape without heat | loses its shape without heat | loses its shape without heat |
| zinc sulfide | Zn14S14 | loses its shape without heat | loses its shape without heat | loses its shape without heat | loses its shape without heat | loses its shape without heat |
| cubic boron nitride | B8H24N8 | holds its shape | holds its shape | holds its shape | holds its shape | loses a piece |
| copper | Cu36 | loses its shape without heat | loses its shape without heat | loses its shape without heat | loses its shape without heat | loses its shape without heat |
| silicon | H32Si20 | holds its shape | holds its shape | holds its shape | holds its shape | holds its shape |
| magnesium oxide | Mg19O19 | bends but holds | bends but holds | bends but holds | rearranges | loses its order |
| gold | Au44 | loses its shape without heat | loses its shape without heat | loses its shape without heat | loses its shape without heat | loses its shape without heat |
| gallium nitride | Ga12N12 | loses its shape without heat | loses its shape without heat | loses its shape without heat | loses its shape without heat | loses its shape without heat |
| silver chloride | Ag14Cl14 | loses its shape without heat | loses its shape without heat | loses its shape without heat | loses its shape without heat | loses its shape without heat |
| cubic boron nitride | B11H22N11 | holds its shape | holds its shape | holds its shape | holds its shape | bends but holds |
| silicon carbide | C14H42Si14 | holds its shape | holds its shape | holds its shape | holds its shape | holds its shape |
| silver | Ag38 | loses its shape without heat | loses its shape without heat | loses its shape without heat | loses its shape without heat | loses its shape without heat |
| germanium | Ge23H24 | holds its shape | holds its shape | holds its shape | holds its shape | loses a piece |
| calcium oxide | Ca18O18 | loses its shape without heat | loses its shape without heat | loses its shape without heat | loses its shape without heat | loses its shape without heat |
| silicon carbide | C6H16Si4 | holds its shape | holds its shape | holds its shape | holds its shape | holds its shape |
| silicon carbide | C16H30Si16 | holds its shape | holds its shape | holds its shape | holds its shape | holds its shape |
| germanium | Ge17H22 | holds its shape | holds its shape | holds its shape | holds its shape | holds its shape |
| silver | Ag46 | loses its shape without heat | loses its shape without heat | loses its shape without heat | loses its shape without heat | loses its shape without heat |
| magnesium oxide | Mg13O13 | bends but holds | bends but holds | rearranges | rearranges | rearranges |
| calcium oxide | Ca12O12 | loses its shape without heat | loses its shape without heat | loses its shape without heat | loses its shape without heat | loses its shape without heat |
| germanium | Ge17H22 | holds its shape | holds its shape | holds its shape | holds its shape | holds its shape |
| diamond | C24H30 | holds its shape | holds its shape | holds its shape | holds its shape | holds its shape |
| calcium oxide | Ca13O13 | bends but holds | bends but holds | bends but holds | rearranges | loses its order and draws into a ball |
| germanium | Ge22H28 | holds its shape | holds its shape | holds its shape | holds its shape | holds its shape |
| gold | Au50 | loses its shape without heat | loses its shape without heat | loses its shape without heat | loses its shape without heat | loses its shape without heat |
| diamond | C18H24 | holds its shape | holds its shape | holds its shape | holds its shape | holds its shape |
| calcium oxide | Ca17O17 | loses its shape without heat | loses its shape without heat | loses its shape without heat | loses its shape without heat | loses its shape without heat |
| silicon carbide | C7H22Si10 | holds its shape | holds its shape | holds its shape | holds its shape | holds its shape |
| copper | Cu32 | loses its shape without heat | loses its shape without heat | loses its shape without heat | loses its shape without heat | loses its shape without heat |
| silver chloride | Ag14Cl14 | loses its shape without heat | loses its shape without heat | loses its shape without heat | loses its shape without heat | loses its shape without heat |
| copper | Cu36 | loses its shape without heat | loses its shape without heat | loses its shape without heat | loses its shape without heat | loses its shape without heat |
| diamond | C18H24 | holds its shape | holds its shape | holds its shape | holds its shape | holds its shape |
| silicon | H20Si16 | holds its shape | holds its shape | holds its shape | holds its shape | holds its shape |
| silicon carbide | C10H26Si11 | holds its shape | holds its shape | holds its shape | holds its shape | holds its shape |